Calculated positions (Å), a molecule relaxed and distorted. Atoms in the order of the SMILES, hydrogens last

COC(=O)c1cccnc1N=[N+]=[N-]

94.9 kcal/mol higher:
19
positions
C 2.753 0.566 1.933
O 1.557 0.024 1.175
C 0.915 0.942 0.655
O 0.866 2.107 0.974
C -0.285 0.399 -0.061
C -1.360 1.204 -0.106
C -2.595 0.707 -0.939
C -2.526 -0.544 -1.399
N -1.371 -1.296 -1.387
C -0.417 -0.860 -0.796
N 0.672 -1.700 -0.599
N 0.492 -2.728 -1.217
N 0.596 -3.965 -1.727
H 2.256 1.140 2.912
H 3.398 1.115 1.354
H 3.249 -0.245 2.343
H -1.438 2.235 0.129
H -3.341 1.507 -1.046
H -3.282 -0.932 -2.056

Relaxed:
19
positions
C 2.698 0.533 1.993
O 1.613 0.022 1.209
C 0.803 0.957 0.718
O 0.938 2.139 0.924
C -0.330 0.410 -0.082
C -1.436 1.241 -0.231
C -2.544 0.808 -0.942
C -2.500 -0.462 -1.497
N -1.446 -1.271 -1.394
C -0.386 -0.847 -0.708
N 0.729 -1.700 -0.649
N 0.565 -2.778 -1.250
N 0.557 -3.789 -1.747
H 2.318 1.076 2.854
H 3.312 1.200 1.395
H 3.263 -0.337 2.303
H -1.398 2.221 0.223
H -3.415 1.433 -1.064
H -3.338 -0.855 -2.056